# Acidities of N#CCC(=O)COC(F)(F)F, computed (gas phase, 298.15 K, ±0.5 kcal/mol)

ion formed	atom	deprotonation enthalpy (kcal/mol)
N#C[CH-]C(=O)COC(F)(F)F	C	327.0
N#CCC(=O)[CH-]OC(F)(F)F	C	339.1